Bond lengths and angles of O=C(O)c1cncn1C(=O)S(=O)(=O)N[C@H]1CNCSC1 (calculated, isolated molecules, atoms numbered as in the SMILES, hydrogens last)

| bond | length (Å) |
| --- | --- |
| O1=C2 | 1.202 |
| C2-O3 | 1.344 |
| C2-C4 | 1.470 |
| C4:C5 | 1.361 |
| C5:N6 | 1.381 |
| N6:C7 | 1.298 |
| C7:N8 | 1.389 |
| N8-C9 | 1.392 |
| C9=O10 | 1.197 |
| C9-S11 | 1.840 |
| S11=O12 | 1.425 |
| S11=O13 | 1.423 |
| S11-N14 | 1.600 |
| N14-C15 | 1.473 |
| C15-C16 | 1.531 |
| C16-N17 | 1.451 |
| N17-C18 | 1.441 |
| C18-S19 | 1.824 |
| S19-C20 | 1.805 |
| N8:C4 | 1.399 |
| C20-C15 | 1.522 |

| angle | value (degrees) |
| --- | --- |
| O1-C2-O3 | 123.7 |
| O1-C2-C4 | 123.1 |
| O3-C2-C4 | 113.1 |
| C2-C4-C5 | 126.3 |
| C2-C4-N8 | 127.5 |
| C5-C4-N8 | 105.3 |
| C4-C5-N6 | 111.2 |
| C5-N6-C7 | 105.6 |
| N6-C7-N8 | 112.2 |
| C7-N8-C9 | 125.4 |
| C7-N8-C4 | 105.7 |
| C9-N8-C4 | 126.5 |
| N8-C9-O10 | 124.7 |
| N8-C9-S11 | 115.3 |